Bond strengths, calculated (gas phase, 298.15 K, from a machine-learned potential, ±2 kJ/mol):

COCC(=O)NCN

bond,radicals formed,bond dissociation enthalpy (kJ/mol)
C-O,methyl radical ([CH3]) + NCNC(=O)C[O],350
C-O,methoxy radical (C[O]) + [CH2]C(=O)NCN,347
C-C,[CH2]OC + NCN[C]=O,357
C-N,COC[C]=O + [NH]CN,416
C-N,COCC([NH])=O + [CH2]N,401
C-N,[CH2]NC(=O)COC + amino radical ([NH2]),346
C-H,[CH2]OCC(=O)NCN + hydrogen atom ([H]),406
C-H,CO[CH]C(=O)NCN + hydrogen atom ([H]),373
N-H,COCC(=O)[N]CN + hydrogen atom ([H]),469
C-H,COCC(=O)N[CH]N + hydrogen atom ([H]),391
N-H,COCC(=O)NC[NH] + hydrogen atom ([H]),428

CC(CC#N)[N+](=O)[O-]

bond,radicals formed,bond dissociation enthalpy (kJ/mol)
C-C,methyl radical ([CH3]) + N#CC[CH][N+](=O)[O-],378
C-C,C[CH][N+](=O)[O-] + [CH2]C#N,325
C-C,[CH2]C(C)[N+](=O)[O-] + [C]#N,500
C-H,[CH2]C(CC#N)[N+](=O)[O-] + hydrogen atom ([H]),435
C-H,C[C](CC#N)[N+](=O)[O-] + hydrogen atom ([H]),397
C-H,CC([CH]C#N)[N+](=O)[O-] + hydrogen atom ([H]),396
C-N,C[CH]CC#N + O=[N+][O-],253

O=C(OCCl)c1cccc([N+](=O)[O-])c1

bond,radicals formed,bond dissociation enthalpy (kJ/mol)
C-O,O=[C]c1cccc([N+](=O)[O-])c1 + [O]CCl,407
C-O,[O]C(=O)c1cccc([N+](=O)[O-])c1 + [CH2]Cl,365
C-Cl,[CH2]OC(=O)c1cccc([N+](=O)[O-])c1 + chlorine atom ([Cl]),343
C-C,O=[C]OCCl + O=[N+]([O-])c1c[c]ccc1,451
C-H,O=C(O[CH]Cl)c1cccc([N+](=O)[O-])c1 + hydrogen atom ([H]),412
C-H,O=C(OCCl)c1[c]ccc([N+](=O)[O-])c1 + hydrogen atom ([H]),484
C-H,O=C(OCCl)c1c[c]cc([N+](=O)[O-])c1 + hydrogen atom ([H]),477
C-H,O=C(OCCl)c1cc[c]c([N+](=O)[O-])c1 + hydrogen atom ([H]),485
C-H,O=C(OCCl)c1[c]c([N+](=O)[O-])ccc1 + hydrogen atom ([H]),488
C-N,O=C(OCCl)c1c[c]ccc1 + O=[N+][O-],303

CC(=O)C1CN(C#N)CCO1

bond,radicals formed,bond dissociation enthalpy (kJ/mol)
C-C,methyl radical ([CH3]) + N#CN1CCOC([C]=O)C1,363
C-C,acetyl radical (C[C]=O) + N#CN1C[CH]OCC1,338
C-N,CC(=O)C1C[N]CCO1 + [C]#N,457
C-H,[CH2]C(=O)C1CN(C#N)CCO1 + hydrogen atom ([H]),400
C-H,CC(=O)[C]1CN(C#N)CCO1 + hydrogen atom ([H]),361
C-H,CC(=O)C1[CH]N(C#N)CCO1 + hydrogen atom ([H]),401
C-H,CC(=O)C1CN(C#N)[CH]CO1 + hydrogen atom ([H]),401
C-H,CC(=O)C1CN(C#N)C[CH]O1 + hydrogen atom ([H]),411

CC(=O)NCC(=O)Nc1cccc(CO)c1

bond,radicals formed,bond dissociation enthalpy (kJ/mol)
C-C,methyl radical ([CH3]) + O=[C]NCC(=O)Nc1cccc(CO)c1,382
C-N,acetyl radical (C[C]=O) + [NH]CC(=O)Nc1cccc(CO)c1,403
C-N,CC([NH])=O + [CH2]C(=O)Nc1cccc(CO)c1,395
C-C,[CH2]NC(C)=O + O=[C]Nc1cccc(CO)c1,351
C-N,CC(=O)NC[C]=O + [NH]c1cccc(CO)c1,367
C-N,CC(=O)NCC([NH])=O + OCc1c[c]ccc1,473
C-C,CC(=O)NCC(=O)Nc1c[c]ccc1 + [CH2]O,415
C-O,[CH2]c1cccc(NC(=O)CNC(C)=O)c1 + hydroxyl radical ([OH]),341
C-H,[CH2]C(=O)NCC(=O)Nc1cccc(CO)c1 + hydrogen atom ([H]),413
N-H,CC(=O)[N]CC(=O)Nc1cccc(CO)c1 + hydrogen atom ([H]),455
C-H,CC(=O)N[CH]C(=O)Nc1cccc(CO)c1 + hydrogen atom ([H]),358
N-H,CC(=O)NCC(=O)[N]c1cccc(CO)c1 + hydrogen atom ([H]),411
C-H,CC(=O)NCC(=O)Nc1[c]ccc(CO)c1 + hydrogen atom ([H]),477
C-H,CC(=O)NCC(=O)Nc1c[c]cc(CO)c1 + hydrogen atom ([H]),471
C-H,CC(=O)NCC(=O)Nc1cc[c]c(CO)c1 + hydrogen atom ([H]),477
C-H,CC(=O)NCC(=O)Nc1cccc([CH]O)c1 + hydrogen atom ([H]),350
O-H,CC(=O)NCC(=O)Nc1cccc(C[O])c1 + hydrogen atom ([H]),438
C-H,CC(=O)NCC(=O)Nc1[c]c(CO)ccc1 + hydrogen atom ([H]),474